Distorted molecules: calculated positions (nm) and forces (kJ/mol/nm, ±9); atoms in the order of the SMILES, hydrogens last

## C#CC/C(O)=C/C(=O)CC(N)=O

Energy above the relaxed shape: 25.6 kJ/mol

21
positions, forces
C -0.3576 -0.1974 -0.0630 2606 1089 -2087
C -0.2680 -0.1578 -0.1388 -2746 -1311 2132
C -0.1661 -0.1133 -0.2298 1195 -184 -153
C -0.0434 -0.0548 -0.1613 -376 -468 107
O 0.0449 -0.0124 -0.2498 152 77 404
C -0.0249 -0.0506 -0.0251 232 624 -912
C 0.0937 0.0095 0.0288 1060 -426 -542
O 0.1872 0.0506 -0.0463 -991 -174 707
C 0.1122 0.0111 0.1792 113 1423 -545
C 0.1369 0.1558 0.2326 -2314 -1890 1078
N 0.2271 0.2256 0.1708 1635 2512 -170
O 0.0719 0.1956 0.3278 125 20 141
H -0.4291 -0.2345 0.0046 -351 -108 257
H -0.1311 -0.1952 -0.2964 -197 362 473
H -0.2038 -0.0373 -0.2959 -229 390 -291
H 0.1213 0.0213 -0.1951 10 37 -86
H -0.1030 -0.0835 0.0393 -323 -220 257
H 0.2021 -0.0446 0.2010 143 -390 131
H 0.0249 -0.0263 0.2303 -1 -179 166
H 0.2395 0.3227 0.2021 -89 -875 -341
H 0.2609 0.1974 0.0823 347 -307 -724

## CC(C)CC(=O)/C=C/c1ccc(Cl)cc1

Energy above the relaxed shape: 47.3 kJ/mol

30
positions, forces
C -0.1590 -0.4504 0.0375 2103 -204 1189
C -0.1924 -0.3083 0.0089 -1432 1962 499
C -0.2627 -0.2901 -0.1259 185 -2305 45
C -0.0714 -0.2160 0.0138 -259 72 1721
C -0.1016 -0.0664 0.0244 2595 -1946 -960
O -0.2105 -0.0241 0.0369 -3158 1273 540
C 0.0169 0.0195 0.0118 1333 755 383
C 0.0067 0.1540 0.0228 -1863 -763 -40
C 0.1083 0.2533 0.0173 1731 547 -161
C 0.2443 0.2177 -0.0073 -1329 1956 476
C 0.3409 0.3165 -0.0076 462 323 -400
C 0.3080 0.4513 0.0125 -1084 -74 353
Cl 0.4301 0.5752 0.0085 -245 -371 -14
C 0.1733 0.4877 0.0382 1355 -1430 -661
C 0.0756 0.3895 0.0374 1161 -1109 -3
H -0.0844 -0.4893 -0.0324 -83 40 -173
H -0.1083 -0.4589 0.1386 -700 33 -936
H -0.2423 -0.5156 0.0350 -901 -517 25
H -0.2646 -0.2702 0.0885 806 -459 -817
H -0.3544 -0.3512 -0.1275 283 54 -45
H -0.1959 -0.3307 -0.2048 -398 411 197
H -0.2939 -0.1921 -0.1468 -17 1338 -197
H -0.0056 -0.2320 -0.0676 652 -175 -977
H -0.0109 -0.2380 0.1042 -145 6 -274
H 0.1164 -0.0280 0.0043 -682 166 -77
H -0.0961 0.1924 0.0363 502 -279 -58
H 0.2715 0.1185 -0.0276 270 -1094 -161
H 0.4426 0.2892 -0.0327 35 139 162
H 0.1479 0.5881 0.0512 -265 1316 254
H -0.0251 0.4133 0.0579 -914 336 107